Relaxed molecules: calculated positions (Å); atoms in the order of the SMILES, hydrogens last

N#CCC(=O)SCc1ccco1:

atom  x (Å)   y (Å)   z (Å)
N1    3.575   -1.799  -3.126
C2    2.490   -1.774  -2.732
C3    1.115   -1.767  -2.247
C4    1.011   -1.233  -0.821
O5    1.806   -0.470  -0.340
S6    -0.432  -1.829  0.003
C7    -0.301  -0.827  1.516
C8    -0.794  0.553   1.335
C9    -0.175  1.733   1.076
C10   -1.214  2.712   0.971
C11   -2.377  2.048   1.168
O12   -2.144  0.727   1.393
H13   0.511   -1.116  -2.882
H14   0.694   -2.769  -2.310
H15   0.747   -0.822  1.804
H16   -0.885  -1.357  2.265
H17   0.886   1.873   0.964
H18   -1.106  3.764   0.776
H19   -3.407  2.352   1.186

Double bond: C4=O5
Triple bond: N1#C2
Aromatic bonds: C8:C9, C8:O12, C9:C10, C10:C11, C11:O12

Angles: N1–C2–C3 179°, C2–C3–C4 112°, C3–C4–O5 123°, C3–C4–S6 112°, O5–C4–S6 125°, C4–S6–C7 98°, S6–C7–C8 113°, C7–C8–C9 133°, C7–C8–O12 116°, C9–C8–O12 110°, C8–C9–C10 106°, C9–C10–C11 106°, C10–C11–O12 111°, C8–O12–C11 107°

C#CCN(C=O)CCCO:

atom  x (Å)   y (Å)   z (Å)
C1    0.168   -0.712  -3.777
C2    0.312   -1.004  -2.618
C3    0.477   -1.349  -1.202
N4    0.651   -0.182  -0.360
C5    1.823   0.050   0.263
O6    2.042   0.984   1.019
C7    -0.462  0.749   -0.219
C8    -1.438  0.350   0.880
C9    -0.800  0.336   2.263
O10   -0.246  1.586   2.608
H11   0.046   -0.458  -4.801
H12   -0.393  -1.917  -0.867
H13   1.348   -1.992  -1.081
H14   2.592   -0.698  0.028
H15   -0.040  1.727   -0.002
H16   -0.966  0.804   -1.183
H17   -2.259  1.070   0.875
H18   -1.868  -0.633  0.669
H19   -1.561  0.106   3.009
H20   -0.042  -0.451  2.318
H21   0.618   1.634   2.177

Double bond: C5=O6
Triple bond: C1#C2

Angles: C1–C2–C3 179°, C2–C3–N4 113°, C3–N4–C5 121°, C3–N4–C7 119°, C5–N4–C7 121°, N4–C5–O6 125°, N4–C7–C8 113°, C7–C8–C9 113°, C8–C9–O10 112°